**Calculated tautomers (gas phase, 298.15 K, from a machine-learned potential, ±0.7 kcal/mol)**

| tautomer A | tautomer B | ΔH (A to B) (kcal/mol) | ΔG (A to B) (kcal/mol) | B at equilibrium (%) |
| --- | --- | --- | --- | --- |
| CC(=O)c1cccc(C(=O)OCBr)c1 | C=C(O)c1cccc(C(=O)OCBr)c1 | 12.0 | 12.3 | <1 |
| CC(=O)c1cccc(C(=O)OCC(C)(C)C)c1 | C=C(O)c1cccc(C(=O)OCC(C)(C)C)c1 | 12.3 | 12.7 | <1 |
| CC(=O)c1cccc(C(=O)OCC(N)=O)c1 | C=C(O)c1cccc(C(=O)OC=C(N)O)c1 | 37.2 | 37.6 | <1 |
| CC(=O)c1cccc(C(=O)OCC(N)=O)c1 | CC(=O)c1cccc(C(=O)OC=C(N)O)c1 | 24.4 | 24.6 | <1 |
| CC(=O)c1cccc(C(=O)OCC(N)=O)c1 | C=C(O)c1cccc(C(=O)OCC(=N)O)c1 | 23.8 | 24.6 | <1 |
| CC(=O)c1cccc(C(=O)OCC(N)=O)c1 | C=C(O)c1cccc(C(=O)OCC(N)=O)c1 | 12.2 | 12.6 | <1 |
| CC(=O)c1cccc(C(=O)OCC2CC2)c1 | C=C(O)c1cccc(C(=O)OCC2CC2)c1 | 12.4 | 12.7 | <1 |
| CC(=O)c1cccc(C(=O)OCC=O)c1 | C=C(O)c1cccc(C(=O)OC=CO)c1 | 19.3 | 20.0 | <1 |
| CC(=O)c1cccc(C(=O)OCC=O)c1 | CC(=O)c1cccc(C(=O)OC=CO)c1 | 6.8 | 6.6 | <1 |
| CC(=O)c1cccc(C(=O)OCC=O)c1 | C=C(O)c1cccc(C(=O)OCC=O)c1 | 12.2 | 12.6 | <1 |
| CC(=O)c1cccc(C(=O)OCCl)c1 | C=C(O)c1cccc(C(=O)OCCl)c1 | 12.3 | 12.6 | <1 |
| CC(=O)c1cccc(C(=O)OCF)c1 | C=C(O)c1cccc(C(=O)OCF)c1 | 12.3 | 12.6 | <1 |
| CC(=O)c1cccc(C(=O)OCN(C)C)c1 | C=C(O)c1cccc(C(=O)OCN(C)C)c1 | 12.5 | 12.8 | <1 |
| CC(=O)c1cccc(C(=O)OCS)c1 | C=C(O)c1cccc(C(=O)OCS)c1 | 12.2 | 12.6 | <1 |
| CC(C)(C)COC(=O)c1cccc(C(N)=O)c1 | CC(C)(C)COC(=O)c1cccc(C(=N)O)c1 | 11.7 | 12.1 | <1 |
| CC(C)(C)COC(=O)c1cccc(O)c1 | CC(C)(C)COC(=O)C1=CC=CC(=O)C1 | 18.2 | 17.4 | <1 |
| CC(C)(C)COC(=O)c1cccc(S)c1 | CC(C)(C)COC(=O)C1=CC=CC(=S)C1 | 24.6 | 24.5 | <1 |